Reaction enthalpies from bond strengths, calculated (isolated molecules, 298.15 K, bond dissociation enthalpies in kJ/mol, machine-learned potential, ±3 kJ/mol)

CC(=O)Nc1ccc2cc(OC(C)=O)oc2c1 + CCl -> C + CC(=O)Nc1ccc2cc(OC(=O)CCl)oc2c1; broken H-C in CC(=O)Nc1ccc2cc(OC(C)=O)oc2c1 410, C-Cl in CCl 350; formed H-C in C 438, C-Cl in CC(=O)Nc1ccc2cc(OC(=O)CCl)oc2c1 314; ΔH 760 - 752 = 8 kJ/mol

CC(=O)Nc1ccnc(CO)c1 + CCl -> CNC(C)=O + OCc1cc(Cl)ccn1; broken N-C in CC(=O)Nc1ccnc(CO)c1 464, C-Cl in CCl 350; formed N-C in CNC(C)=O 394, C-Cl in OCc1cc(Cl)ccn1 402; ΔH 814 - 796 = 18 kJ/mol